Calculated reaction energies (gas phase, 298.15 K, from a machine-learned potential, ±0.8 kcal/mol):

reaction: reaction enthalpy (kcal/mol)
C#Cc1ccnc(OC(C)=O)n1 + nitric acid (O[N+](=O)[O-]) ⇌ C#Cc1nc(OC(C)=O)ncc1[N+](=O)[O-] + water (O): -21.3